## Reaction energies (computed, gas phase, 298.15 K, machine-learned potential, ±0.8 kcal/mol)

| reaction | type | ΔH (kcal/mol) |
| --- | --- | --- |
| c1ccc(Cc2cccc(C3CC3)c2)cc1 + [H][H] (hydrogen) -> CCCc1cccc(Cc2ccccc2)c1 | opening of the three-membered ring with hydrogen | -35.8 |
| c1ccc(Cc2cccc(C3CC3)c2)cc1 + O[N+](=O)[O-] (nitric acid) -> O=[N+]([O-])c1ccc(C2CC2)cc1Cc1ccccc1 + O (water) | nitration of the aromatic ring with nitric acid | -29.0 |
| Brc1cc(Cc2ccccc2)cc(C2CC2)c1 + Cl (hydrogen chloride) -> Clc1cc(Cc2ccccc2)cc(C2CC2)c1 + Br (hydrogen bromide) | exchange of bromine for chlorine | 1.1 |
| Brc1cc(Cc2ccccc2)cc(C2CC2)c1 + ClCl (chlorine) -> ClC(c1ccccc1)c1cc(Br)cc(C2CC2)c1 + Cl (hydrogen chloride) | chlorination of a saturated carbon | -28.0 |
| C#Cc1cc(Br)cc(C(C)C)c1 + ClCl (chlorine) -> C#Cc1cc(Br)cc(C(C)(C)Cl)c1 + Cl (hydrogen chloride) | chlorination of a saturated carbon | -30.5 |
| C#Cc1cc(Br)cc(C(C)C)c1 + C (methane) -> C#C (acetylene) + Cc1cc(Br)cc(C(C)C)c1 | exchange of groups with methane | 7.5 |
| C#Cc1cc(Br)cc(C(N)=O)c1 + ClCl (chlorine) -> C#Cc1cc(Br)cc(C(N)=O)c1Cl + Cl (hydrogen chloride) | chlorination of the aromatic ring | -25.0 |
| C#Cc1cc(Br)cc(C(N)=O)c1 + ClCl (chlorine) -> C#Cc1cc(Br)c(Cl)c(C(N)=O)c1 + Cl (hydrogen chloride) | chlorination of the aromatic ring | -24.0 |
| C#Cc1cc(Br)cc(C=C)c1 + Cl (hydrogen chloride) -> C#Cc1cc(Br)cc(C(C)Cl)c1 | addition of hydrogen chloride to the C=C bond | -13.9 |
| C#Cc1cc(Br)cc(C=C)c1 + Br (hydrogen bromide) -> C#Cc1cc(Br)cc(C(C)Br)c1 | addition of hydrogen bromide to the C=C bond | -16.0 |
| C#Cc1cc(C#C)cc(C=O)c1 + C#N (hydrogen cyanide) -> C#Cc1cc(C#C)cc(C(O)C#N)c1 | addition of hydrogen cyanide to the carbonyl group | -8.1 |
| C#Cc1cc(C#C)cc(C=O)c1 + C (methane) -> C#Cc1cc(C)cc(C#C)c1 + C=O (formaldehyde) | exchange of groups with methane | 11.2 |